## Conformers, computed (isolated molecules, atoms numbered as in the SMILES, hydrogens last, machine-learned potential, ±0.4 kJ/mol)

### COC(=O)[C@H](C)O[C@H]1S[C@H](C)[C@@H](N(C)CC(C)C)[C@@H]1C(=O)O

conformer: shape, energy above the lowest (kJ/mol)
1: C1-O2-C3-O4 0°; O2-C3-C5-C6 153°; C3-C5-O7-C8 -153°; C5-O7-C8-S9 70°; C10-C12-N13-C14 43°; hydrogen bond O22-H···N13 1.84 Å, 0.00
2: C1-O2-C3-O4 -2°; O2-C3-C5-C6 76°; C3-C5-O7-C8 -90°; C5-O7-C8-S9 -63°; C10-C12-N13-C14 40°, 6.45
3: C1-O2-C3-O4 2°; O2-C3-C5-C6 -100°; C3-C5-O7-C8 -90°; C5-O7-C8-S9 60°; C10-C12-N13-C14 45°, 8.07
4: C1-O2-C3-O4 2°; O2-C3-C5-C6 -99°; C3-C5-O7-C8 -89°; C5-O7-C8-S9 60°; C10-C12-N13-C14 -89°, 8.56
5: C1-O2-C3-O4 -6°; O2-C3-C5-C6 60°; C3-C5-O7-C8 -73°; C5-O7-C8-S9 78°; C10-C12-N13-C14 -154°, 8.79

### COC(=O)[C@H](C)O[C@H]1S[C@@H](C)[C@@H](N(C)CC(C)C)[C@H]1C(=O)O

1: C1-O2-C3-O4 6°; O2-C3-C5-C6 -153°; C3-C5-O7-C8 67°; C5-O7-C8-S9 99°; C10-C12-N13-C14 -92°; hydrogen bond O22-H···N13 1.69 Å, 0.00
2: C1-O2-C3-O4 -6°; O2-C3-C5-C6 67°; C3-C5-O7-C8 -80°; C5-O7-C8-S9 77°; C10-C12-N13-C14 -91°; hydrogen bond O22-H···N13 1.72 Å, 8.41
3: C1-O2-C3-O4 0°; O2-C3-C5-C6 157°; C3-C5-O7-C8 -158°; C5-O7-C8-S9 67°; C10-C12-N13-C14 -53°, 15.90
4: C1-O2-C3-O4 0°; O2-C3-C5-C6 127°; C3-C5-O7-C8 -153°; C5-O7-C8-S9 81°; C10-C12-N13-C14 67°, 26.63
5: C1-O2-C3-O4 4°; O2-C3-C5-C6 -122°; C3-C5-O7-C8 -83°; C5-O7-C8-S9 75°; C10-C12-N13-C14 70°, 27.52

### COC(=O)[C@H](C)Oc1nsnc1OC

1: C1-O2-C3-O4 0°; O2-C3-C5-C6 -77°; C3-C5-O7-C8 -67°; C5-O7-C8-N9 -6°; N11-C12-O13-C14 1°, 0.00
2: C1-O2-C3-O4 -3°; O2-C3-C5-C6 99°; C3-C5-O7-C8 -67°; C5-O7-C8-N9 -1°; N11-C12-O13-C14 0°, 1.34
3: C1-O2-C3-O4 2°; O2-C3-C5-C6 168°; C3-C5-O7-C8 -152°; C5-O7-C8-N9 1°; N11-C12-O13-C14 1°, 9.63
4: C1-O2-C3-O4 0°; O2-C3-C5-C6 -68°; C3-C5-O7-C8 -157°; C5-O7-C8-N9 2°; N11-C12-O13-C14 1°, 10.11
5: C1-O2-C3-O4 0°; O2-C3-C5-C6 109°; C3-C5-O7-C8 -158°; C5-O7-C8-N9 1°; N11-C12-O13-C14 1°, 10.48

### COC(=O)[C@H](C)c1cc(C)ccc1NC[C@H]1CCNOCC1

1: C1-O2-C3-O4 -2°; O2-C3-C5-C6 37°; C3-C5-C7-C8 102°; C12-C13-N14-C15 -4°; C13-N14-C15-C16 81°; hydrogen bond N14-H···O4 2.04 Å, 0.00
2: C1-O2-C3-O4 3°; O2-C3-C5-C6 -150°; C3-C5-C7-C8 92°; C12-C13-N14-C15 -11°; C13-N14-C15-C16 -173°, 2.72
3: C1-O2-C3-O4 3°; O2-C3-C5-C6 -152°; C3-C5-C7-C8 92°; C12-C13-N14-C15 -6°; C13-N14-C15-C16 -178°, 3.10
4: C1-O2-C3-O4 3°; O2-C3-C5-C6 -143°; C3-C5-C7-C8 -116°; C12-C13-N14-C15 11°; C13-N14-C15-C16 170°; hydrogen bond N14-H···O4 1.99 Å, 5.20
5: C1-O2-C3-O4 3°; O2-C3-C5-C6 -143°; C3-C5-C7-C8 -116°; C12-C13-N14-C15 9°; C13-N14-C15-C16 -84°; hydrogen bond N14-H···O4 1.97 Å, 7.90

### COC(=O)[C@H](C)c1ccc(Cl)c(/C=N\O)n1

1: C1-O2-C3-O4 4°; O2-C3-C5-C6 -174°; C3-C5-C7-C8 -144°; C10-C12-C13-N14 177°; C13-N14-O15-H27 2°; hydrogen bond O15-H···N16 1.75 Å, 0.00
2: C1-O2-C3-O4 1°; O2-C3-C5-C6 -137°; C3-C5-C7-C8 45°; C10-C12-C13-N14 179°; C13-N14-O15-H27 1°; hydrogen bond O15-H···N16 1.73 Å, 0.07
3: C1-O2-C3-O4 1°; O2-C3-C5-C6 -150°; C3-C5-C7-C8 51°; C10-C12-C13-N14 -180°; C13-N14-O15-H27 0°; hydrogen bond O15-H···N16 1.73 Å, 0.13
4: C1-O2-C3-O4 1°; O2-C3-C5-C6 -131°; C3-C5-C7-C8 54°; C10-C12-C13-N14 -179°; C13-N14-O15-H27 0°; hydrogen bond O15-H···N16 1.74 Å, 0.21
5: C1-O2-C3-O4 0°; O2-C3-C5-C6 44°; C3-C5-C7-C8 -60°; C10-C12-C13-N14 180°; C13-N14-O15-H27 0°; hydrogen bond O15-H···N16 1.72 Å, 3.06

### COC(=O)[C@H](C1CCCCC1)[C@H]1CN[C@H](C(C)C)C1

1: C1-O2-C3-O4 -1°; O2-C3-C5-C6 -101°; C3-C5-C6-C7 59°; C3-C5-C12-C13 180°; N14-C15-C16-C17 -62°; C5 on C6 equatorial, 0.00
2: C1-O2-C3-O4 1°; O2-C3-C5-C6 -124°; C3-C5-C6-C7 54°; C3-C5-C12-C13 -73°; N14-C15-C16-C17 60°; C5 on C6 equatorial, 3.79
3: C1-O2-C3-O4 0°; O2-C3-C5-C6 -118°; C3-C5-C6-C7 -175°; C3-C5-C12-C13 -159°; N14-C15-C16-C17 178°; C5 on C6 equatorial, 4.39
4: C1-O2-C3-O4 -1°; O2-C3-C5-C6 -59°; C3-C5-C6-C7 175°; C3-C5-C12-C13 -66°; N14-C15-C16-C17 180°; C5 on C6 equatorial, 5.28
5: C1-O2-C3-O4 -1°; O2-C3-C5-C6 -88°; C3-C5-C6-C7 -78°; C3-C5-C12-C13 -176°; N14-C15-C16-C17 66°; C5 on C6 equatorial, 6.64